Bonds broken and formed (calculated, isolated molecules, 298.15 K, bond dissociation enthalpies in kJ/mol, machine-learned potential, ±2 kJ/mol):

CC(=O)c1cc(S(C)(=O)=O)ccn1 + ammonia (N) -> methylamine (CN) + CS(=O)(=O)c1ccnc(C=O)c1
Broken: C-C in CC(=O)c1cc(S(C)(=O)=O)ccn1 374, N-H in ammonia (N) 449
Formed: C-N in methylamine (CN) 352, C-H in CS(=O)(=O)c1ccnc(C=O)c1 392
ΔH = 823 - 744 = 79 kJ/mol

CC(=O)c1ccnc(Br)c1 + hydrogen sulfide (S) -> Sc1ccnc(Br)c1 + acetaldehyde (CC=O)
Broken: C-C in CC(=O)c1ccnc(Br)c1 402, S-H in hydrogen sulfide (S) 380
Formed: C-S in Sc1ccnc(Br)c1 368, C-H in acetaldehyde (CC=O) 373
ΔH = 782 - 741 = 41 kJ/mol

CC(=O)c1ccnc(C(=O)O)c1 + hydrogen peroxide (OO) -> O=C(O)c1ccnc(C(=O)O)c1 + methanol (CO)
Broken: C-C in CC(=O)c1ccnc(C(=O)O)c1 366, O-O in hydrogen peroxide (OO) 210
Formed: C-O in O=C(O)c1ccnc(C(=O)O)c1 464, C-O in methanol (CO) 384
ΔH = 576 - 848 = -272 kJ/mol